Electron affinities of radicals (calculated, isolated molecules, 298.15 K, from a machine-learned potential, ±2 kJ/mol)

{"radical": "COCC=CC=CCC[O]", "anion": "COCC=CC=CCC[O-]", "electron_affinity_kj_per_mol": 205}
{"radical": "COCC=CC=C[NH]", "anion": "COCC=CC=C[NH-]", "electron_affinity_kj_per_mol": 160}